Conformers, computed (isolated molecules, atoms numbered as in the SMILES, hydrogens last, from a machine-learned potential, ±0.4 kJ/mol):

CS[C@H]1N[C@@H](C#Cc2nnon2)C[C@H]1[Si](C)(C)C

{"conformer": "1", "shape": "C1-S2-C3-N4 54°; C13-C14-Si15-C16 -74°", "energy_above_the_lowest_kj_per_mol": 0.0}
{"conformer": "2", "shape": "C1-S2-C3-N4 54°; C13-C14-Si15-C16 -75°", "energy_above_the_lowest_kj_per_mol": 0.1}
{"conformer": "3", "shape": "C1-S2-C3-N4 57°; C13-C14-Si15-C16 -74°", "energy_above_the_lowest_kj_per_mol": 1.6}
{"conformer": "4", "shape": "C1-S2-C3-N4 -55°; C13-C14-Si15-C16 173°", "energy_above_the_lowest_kj_per_mol": 6.5}

CS[C@H]1N[C@@H](C#Cc2nnon2)C[C@@H]1[Si](C)(C)C

{"conformer": "1", "shape": "C1-S2-C3-N4 54°; C13-C14-Si15-C16 -163°", "energy_above_the_lowest_kj_per_mol": 0.0}
{"conformer": "2", "shape": "C1-S2-C3-N4 68°; C13-C14-Si15-C16 -173°", "energy_above_the_lowest_kj_per_mol": 3.5}
{"conformer": "3", "shape": "C1-S2-C3-N4 67°; C13-C14-Si15-C16 -55°", "energy_above_the_lowest_kj_per_mol": 3.6}
{"conformer": "4", "shape": "C1-S2-C3-N4 -59°; C13-C14-Si15-C16 66°", "energy_above_the_lowest_kj_per_mol": 3.9}
{"conformer": "5", "shape": "C1-S2-C3-N4 66°; C13-C14-Si15-C16 -54°", "energy_above_the_lowest_kj_per_mol": 10.4}

C=C/C=C(\C(N)=O)N(C)C

{"conformer": "1", "shape": "C1-C2-C3-C4 179°; C3-C4-C5-N6 -142°; C4-C5-N6-H15 177°; C3-C4-N8-C9 7°", "energy_above_the_lowest_kj_per_mol": 0.0}
{"conformer": "2", "shape": "C1-C2-C3-C4 43°; C3-C4-C5-N6 -125°; C4-C5-N6-H15 -12°; C3-C4-N8-C9 -129°", "energy_above_the_lowest_kj_per_mol": 22.7}

CP(C)/C=N/C(=O)CS

{"conformer": "1", "shape": "C1-P2-C4-N5 129°; C4-N5-C6-O7 -41°; N5-C6-C8-S9 -61°; C6-C8-S9-H19 67°", "energy_above_the_lowest_kj_per_mol": 0.0}
{"conformer": "2", "shape": "C1-P2-C4-N5 28°; C4-N5-C6-O7 42°; N5-C6-C8-S9 64°; C6-C8-S9-H19 -67°", "energy_above_the_lowest_kj_per_mol": 0.0}
{"conformer": "3", "shape": "C1-P2-C4-N5 -30°; C4-N5-C6-O7 -46°; N5-C6-C8-S9 -167°; C6-C8-S9-H19 -28°", "energy_above_the_lowest_kj_per_mol": 1.3}
{"conformer": "4", "shape": "C1-P2-C4-N5 28°; C4-N5-C6-O7 34°; N5-C6-C8-S9 -74°; C6-C8-S9-H19 62°", "energy_above_the_lowest_kj_per_mol": 2.1}

CP(C)/C=N\C(=O)CS

{"conformer": "1", "shape": "C1-P2-C4-N5 94°; C4-N5-C6-O7 -67°; N5-C6-C8-S9 -69°; C6-C8-S9-H19 -59°", "energy_above_the_lowest_kj_per_mol": 0.0}
{"conformer": "2", "shape": "C1-P2-C4-N5 -172°; C4-N5-C6-O7 -79°; N5-C6-C8-S9 163°; C6-C8-S9-H19 27°", "energy_above_the_lowest_kj_per_mol": 2.9}
{"conformer": "3", "shape": "C1-P2-C4-N5 -167°; C4-N5-C6-O7 -64°; N5-C6-C8-S9 -52°; C6-C8-S9-H19 71°", "energy_above_the_lowest_kj_per_mol": 4.1}
{"conformer": "4", "shape": "C1-P2-C4-N5 172°; C4-N5-C6-O7 74°; N5-C6-C8-S9 -108°; C6-C8-S9-H19 -54°", "energy_above_the_lowest_kj_per_mol": 5.8}
{"conformer": "5", "shape": "C1-P2-C4-N5 172°; C4-N5-C6-O7 72°; N5-C6-C8-S9 -76°; C6-C8-S9-H19 61°", "energy_above_the_lowest_kj_per_mol": 5.9}

COCC(O)(O)c1ccc(C#N)cc1

{"conformer": "1", "shape": "C1-O2-C3-C4 95°; O2-C3-C4-O5 -73°; C3-C4-O5-H20 170°; C3-C4-O6-H21 -39°; C3-C4-C7-C8 83°; hydrogen bond O6-H···O2 2.12 Å", "energy_above_the_lowest_kj_per_mol": 0.0}
{"conformer": "2", "shape": "C1-O2-C3-C4 179°; O2-C3-C4-O5 -61°; C3-C4-O5-H20 44°; C3-C4-O6-H21 -46°; C3-C4-C7-C8 -88°; hydrogen bond O5-H···O2 2.23 Å; hydrogen bond O6-H···O2 2.25 Å", "energy_above_the_lowest_kj_per_mol": 1.1}
{"conformer": "3", "shape": "C1-O2-C3-C4 -178°; O2-C3-C4-O5 47°; C3-C4-O5-H20 -42°; C3-C4-O6-H21 169°; C3-C4-C7-C8 85°; hydrogen bond O5-H···O2 2.09 Å", "energy_above_the_lowest_kj_per_mol": 1.7}
{"conformer": "4", "shape": "C1-O2-C3-C4 -178°; O2-C3-C4-O5 51°; C3-C4-O5-H20 -28°; C3-C4-O6-H21 -180°; C3-C4-C7-C8 -74°; hydrogen bond O5-H···O2 2.08 Å", "energy_above_the_lowest_kj_per_mol": 10.7}